## Bond lengths and angles (calculated, gas phase, atoms numbered as in the SMILES, hydrogens last)

### NN[C@H](O)CCCn1ccnn1

| bond | length (Å) |
| --- | --- |
| N1-N2 | 1.428 |
| N2-C3 | 1.443 |
| C3-O4 | 1.423 |
| C3-C5 | 1.527 |
| C5-C6 | 1.525 |
| C6-C7 | 1.520 |
| C7-N8 | 1.458 |
| N8:C9 | 1.347 |
| C9:C10 | 1.373 |
| C10:N11 | 1.355 |
| N11:N12 | 1.308 |
| N12:N8 | 1.340 |

| angle | value (degrees) |
| --- | --- |
| N1-N2-C3 | 114.5 |
| N2-C3-O4 | 109.9 |
| N2-C3-C5 | 110.0 |
| O4-C3-C5 | 110.8 |
| C3-C5-C6 | 115.6 |
| C5-C6-C7 | 115.7 |
| C6-C7-N8 | 113.3 |
| C7-N8-C9 | 128.5 |
| C7-N8-N12 | 120.9 |
| C9-N8-N12 | 110.6 |
| N8-C9-C10 | 104.4 |
| C9-C10-N11 | 108.5 |
| C10-N11-N12 | 108.6 |
| N11-N12-N8 | 107.9 |

### C=CCC(=C)C1CC1

| bond | length (Å) |
| --- | --- |
| C1=C2 | 1.332 |
| C2-C3 | 1.494 |
| C3-C4 | 1.511 |
| C4=C5 | 1.334 |
| C4-C6 | 1.487 |
| C6-C7 | 1.497 |
| C7-C8 | 1.505 |
| C8-C6 | 1.509 |

| angle | value (degrees) |
| --- | --- |
| C1-C2-C3 | 124.4 |
| C2-C3-C4 | 115.2 |
| C3-C4-C5 | 123.1 |
| C3-C4-C6 | 113.8 |
| C5-C4-C6 | 123.1 |
| C4-C6-C7 | 122.2 |
| C4-C6-C8 | 119.2 |
| C7-C6-C8 | 60.1 |
| C6-C7-C8 | 60.3 |
| C7-C8-C6 | 59.6 |

### CN(C)[C@H]1CNCC[C@]2(C=O)CNCC[C@H]12

| bond | length (Å) |
| --- | --- |
| C1-N2 | 1.450 |
| N2-C3 | 1.452 |
| N2-C4 | 1.470 |
| C4-C5 | 1.533 |
| C5-N6 | 1.457 |
| N6-C7 | 1.456 |
| C7-C8 | 1.524 |
| C8-C9 | 1.542 |
| C9-C10 | 1.521 |
| C10=O11 | 1.207 |
| C9-C12 | 1.534 |
| C12-N13 | 1.456 |
| N13-C14 | 1.458 |
| C14-C15 | 1.529 |
| C15-C16 | 1.537 |
| C16-C4 | 1.540 |
| C16-C9 | 1.548 |

| angle | value (degrees) |
| --- | --- |
| C1-N2-C3 | 110.3 |
| C1-N2-C4 | 112.7 |
| C3-N2-C4 | 114.6 |
| N2-C4-C5 | 113.1 |
| N2-C4-C16 | 108.5 |
| C5-C4-C16 | 116.0 |
| C4-C5-N6 | 110.5 |
| C5-N6-C7 | 115.4 |
| N6-C7-C8 | 113.1 |
| C7-C8-C9 | 116.8 |
| C8-C9-C10 | 102.6 |
| C8-C9-C12 | 112.8 |
| C8-C9-C16 | 113.6 |
| C10-C9-C12 | 109.8 |

### CN(C)[C@H]1CNCC[C@]2(C=O)CNCC[C@@H]12

| bond | length (Å) |
| --- | --- |
| C1-N2 | 1.455 |
| N2-C3 | 1.455 |
| N2-C4 | 1.468 |
| C4-C5 | 1.527 |
| C5-N6 | 1.463 |
| N6-C7 | 1.456 |
| C7-C8 | 1.550 |
| C8-C9 | 1.529 |
| C9-C10 | 1.524 |
| C10=O11 | 1.215 |
| C9-C12 | 1.549 |
| C12-N13 | 1.451 |
| N13-C14 | 1.461 |
| C14-C15 | 1.528 |
| C15-C16 | 1.528 |
| C16-C4 | 1.547 |
| C16-C9 | 1.542 |

| angle | value (degrees) |
| --- | --- |
| C1-N2-C3 | 108.3 |
| C1-N2-C4 | 113.7 |
| C3-N2-C4 | 109.9 |
| N2-C4-C5 | 111.4 |
| N2-C4-C16 | 110.5 |
| C5-C4-C16 | 113.5 |
| C4-C5-N6 | 111.8 |
| C5-N6-C7 | 118.2 |
| N6-C7-C8 | 109.3 |
| C7-C8-C9 | 111.0 |
| C8-C9-C10 | 107.5 |
| C8-C9-C12 | 110.3 |
| C8-C9-C16 | 110.9 |
| C10-C9-C12 | 104.4 |

### CN(C)[C@H]1CNCC[C@@]2(C=O)CNCC[C@H]12

| bond | length (Å) |
| --- | --- |
| C1-N2 | 1.449 |
| N2-C3 | 1.451 |
| N2-C4 | 1.467 |
| C4-C5 | 1.533 |
| C5-N6 | 1.462 |
| N6-C7 | 1.452 |
| C7-C8 | 1.531 |
| C8-C9 | 1.539 |
| C9-C10 | 1.510 |
| C10=O11 | 1.210 |
| C9-C12 | 1.559 |
| C12-N13 | 1.444 |
| N13-C14 | 1.459 |
| C14-C15 | 1.520 |
| C15-C16 | 1.533 |
| C16-C4 | 1.537 |
| C16-C9 | 1.551 |

| angle | value (degrees) |
| --- | --- |
| C1-N2-C3 | 110.6 |
| C1-N2-C4 | 112.9 |
| C3-N2-C4 | 114.9 |
| N2-C4-C5 | 112.9 |
| N2-C4-C16 | 110.2 |
| C5-C4-C16 | 114.5 |
| C4-C5-N6 | 111.3 |
| C5-N6-C7 | 113.7 |
| N6-C7-C8 | 110.6 |
| C7-C8-C9 | 115.5 |
| C8-C9-C10 | 110.4 |
| C8-C9-C12 | 105.7 |
| C8-C9-C16 | 112.2 |
| C10-C9-C12 | 105.0 |

### C=CCc1cccnc1CC#N

| bond | length (Å) |
| --- | --- |
| C1=C2 | 1.332 |
| C2-C3 | 1.506 |
| C3-C4 | 1.502 |
| C4:C5 | 1.390 |
| C5:C6 | 1.388 |
| C6:C7 | 1.387 |
| C7:N8 | 1.335 |
| N8:C9 | 1.333 |
| C9-C10 | 1.514 |
| C10-C11 | 1.464 |
| C11#N12 | 1.156 |
| C9:C4 | 1.400 |

| angle | value (degrees) |
| --- | --- |
| C1-C2-C3 | 125.8 |
| C2-C3-C4 | 114.4 |
| C3-C4-C5 | 120.9 |
| C3-C4-C9 | 122.0 |
| C5-C4-C9 | 117.1 |
| C4-C5-C6 | 119.9 |
| C5-C6-C7 | 118.3 |
| C6-C7-N8 | 123.1 |
| C7-N8-C9 | 118.0 |
| N8-C9-C10 | 115.0 |
| N8-C9-C4 | 123.7 |
| C10-C9-C4 | 121.3 |
| C9-C10-C11 | 112.0 |
| C10-C11-N12 | 178.7 |